Calculated positions (Å), relaxed positions (Å), forces (eV/Å, ±0.009) and work on the way back, half of force times distance (eV), a distorted molecule. Atoms in the order of the SMILES, hydrogens last

# CC#CCC(OC)(OC)P(C)C

atom x y z x0 y0 z0 Fx Fy Fz work
C1 -2.577 -2.411 2.670 -2.582 -2.385 2.666 0.410 2.304 -0.346 0.030
C2 -1.609 -1.365 2.259 -1.624 -1.365 2.255 1.393 1.550 -0.764 -0.009
C3 -0.816 -0.500 1.867 -0.825 -0.538 1.889 -1.988 -2.771 1.428 0.077
C4 0.162 0.460 1.428 0.124 0.464 1.418 -1.024 1.277 -0.722 0.026
C5 0.633 0.192 -0.015 0.631 0.201 -0.007 -0.253 0.043 0.576 0.003
O6 1.497 -0.892 0.151 1.515 -0.883 0.136 0.715 -0.856 -0.914 0.009
C7 2.041 -1.433 -1.083 2.033 -1.406 -1.074 -0.173 0.857 0.545 0.015
O8 1.296 1.307 -0.531 1.296 1.333 -0.523 0.237 0.608 -0.226 0.007
C9 2.375 1.810 0.258 2.386 1.809 0.255 0.332 -0.614 -0.394 0.003
P10 -0.853 -0.210 -1.135 -0.816 -0.204 -1.170 1.084 -0.149 -0.777 0.033
C11 -1.904 1.196 -0.741 -1.913 1.209 -0.747 -0.334 1.050 -0.118 0.009
C12 -0.186 0.441 -2.778 -0.196 0.451 -2.773 -1.581 0.703 0.526 0.013
H13 -3.241 -2.019 3.412 -3.251 -2.003 3.436 -0.335 0.235 0.568 0.010
H14 -2.084 -3.238 3.056 -2.069 -3.258 3.063 0.886 -1.563 0.639 0.025
H15 -3.177 -2.680 1.846 -3.186 -2.702 1.817 -0.592 -0.483 -1.044 0.023
H16 1.031 0.479 2.059 0.994 0.477 2.077 0.349 -0.058 0.406 -0.003
H17 -0.341 1.458 1.466 -0.331 1.455 1.445 0.643 -0.533 -0.099 0.005
H18 2.814 -2.159 -0.818 2.786 -2.136 -0.795 -0.313 0.188 0.015 0.007
H19 2.467 -0.614 -1.677 2.491 -0.623 -1.680 0.098 -0.211 0.149 0.002
H20 1.249 -1.885 -1.674 1.250 -1.904 -1.650 -0.075 -0.308 0.041 0.003
H21 3.036 0.974 0.524 3.042 0.991 0.555 -0.156 0.318 0.228 0.006
H22 2.944 2.503 -0.354 2.933 2.499 -0.381 -0.146 -0.010 -0.225 0.004
H23 2.031 2.353 1.128 2.043 2.342 1.143 -0.142 -0.045 0.318 0.002
H24 -2.401 1.070 0.216 -2.380 1.048 0.223 -0.051 -0.067 0.074 0.000
H25 -1.358 2.157 -0.746 -1.374 2.157 -0.751 -0.199 -0.421 -0.022 0.002
H26 -2.676 1.238 -1.521 -2.702 1.250 -1.499 0.102 0.040 0.193 0.001
H27 -1.112 0.506 -3.422 -1.051 0.500 -3.448 1.177 -0.190 0.360 0.032
H28 0.546 -0.234 -3.160 0.536 -0.222 -3.213 0.243 -0.532 -0.537 0.010
H29 0.276 1.438 -2.698 0.243 1.441 -2.668 -0.309 -0.362 0.120 0.006

Sum of the work: 0.350 eV. Energy above the relaxed shape: 0.354 eV